Electron affinities of radicals (calculated, isolated molecules, 298.15 K, ±2 kJ/mol)

radical: anion, electron affinity (kJ/mol)
[CH2]C(=O)Oc1ccc(CO)s1: [CH2-]C(=O)Oc1ccc(CO)s1, 233
CC(=O)Oc1ccc(C[O])s1: CC(=O)Oc1ccc(C[O-])s1, 224